# Computed bonds broken and formed (gas phase, 298.15 K, bond dissociation enthalpies in kcal/mol, ±0.5 kcal/mol)

CCCC(=O)N(C)CCC(C)=O + [H][H] -> CC + CC(=O)CCN(C)C(C)=O
Broken: C-C in CCCC(=O)N(C)CCC(C)=O 85.6, H-H in [H][H] 104.1
Formed: C-H in CC 101.0, C-H in CC(=O)CCN(C)C(C)=O 98.8
ΔH = 189.7 - 199.8 = -10.1 kcal/mol